**Geometry (computed, gas phase, Å, at the energy minimum)**

28
C13H13NO
H 1.5093 1.1380 -1.4895
C -1.2960 1.1047 0.1382
H -2.1749 3.0492 -0.1564
C -0.9509 0.1340 1.0776
C 2.2732 -2.6375 -1.2362
C -1.2193 0.3543 2.4251
C 0.6863 -0.8345 -1.5168
N -1.0197 0.9379 -1.2145
C -1.8273 1.5236 2.8597
O -0.8536 -0.6400 3.2863
H -1.5942 1.5093 -1.8083
H 0.1564 -2.9122 -1.4572
C 3.0383 -0.3587 -1.2550
C -0.7383 -0.3783 -1.7461
C 0.9668 -2.1949 -1.4120
H -0.4605 -0.7851 0.7944
H 2.4760 -3.6958 -1.1497
C 1.7312 0.0814 -1.4329
C -1.9093 2.2913 0.5686
C 3.3137 -1.7185 -1.1582
H -0.9226 -0.3345 -2.8204
H 3.8416 0.3612 -1.1851
H 4.3291 -2.0592 -1.0132
H -2.6435 3.4032 2.2347
C -2.1683 2.4872 1.9127
H -1.4214 -1.1304 -1.3338
H -2.0299 1.6809 3.9108
H -1.0922 -0.3767 4.1773

Structure: Oc1cccc(NCc2ccccc2)c1

25
C7H13NO2S2
H 0.9032 2.0219 -0.2927
S -3.2366 -0.3279 0.5032
C -1.7990 -0.3560 1.6275
S 2.5528 0.4248 -0.4924
C -2.4643 -0.5806 -1.1312
H -0.8759 0.0802 -2.4340
H -1.6361 1.3897 -1.5172
H -0.0475 -0.8892 -0.2667
C -0.8128 0.6080 1.0268
C -0.3088 0.1703 -0.3445
C -1.2946 0.3551 -1.4647
H -3.2910 -0.4469 -1.8274
H 3.7152 -1.5149 -0.0781
H 2.0091 -1.8765 -0.4509
C 0.9429 0.9750 0.0273
H -1.2872 1.5920 0.9421
C 2.6816 -1.2309 0.1054
H -2.1336 -1.6177 -1.2047
O 3.5185 1.2197 0.2110
N 0.6095 0.7356 1.4491
O 2.5421 0.4007 -1.9278
H -1.3776 -1.3580 1.7079
H -2.1865 -0.0499 2.5983
H 2.4601 -1.2359 1.1683
H 0.8167 1.5113 2.0655

Structure: CS(=O)(=O)[C@@H]1N[C@@H]2CSCC[C@@H]12

25
C7H13NO2S2
C 1.7757 0.3016 -1.9798
H -2.5875 2.0170 0.7077
H 2.3089 0.5678 -1.0741
C -1.6227 1.5229 0.8114
S -1.2959 1.4554 2.5890
H 0.9434 0.8902 0.5487
H -0.8786 2.1288 0.2979
H -0.8619 -2.1431 -1.0137
H -1.9911 -0.1938 -1.8392
C -0.4042 -1.1618 -0.8498
S 1.0917 -1.3196 -1.8206
C -1.6405 0.1156 0.2521
H 0.9683 0.9954 -2.1967
H 1.0820 1.3025 2.9373
H 2.4597 0.2329 -2.8223
O 2.0001 -2.1461 -1.0762
H 1.6149 -0.5470 1.3048
H 0.2491 -0.2098 3.3019
O 0.6595 -1.7187 -3.1310
C 0.3265 0.6047 2.5828
H -2.5844 -0.3780 0.4910
H -0.6509 -1.5972 1.3033
C 0.7117 0.0576 1.2123
C -0.4247 -0.7653 0.6402
N -1.2492 -0.0120 -1.1772

Structure: CS(=O)(=O)[C@@H]1N[C@@H]2CSCC[C@H]12

25
C7H13NO2S2
C 0.5104 -1.5990 0.8877
O 0.9750 0.0657 -2.2111
H -0.9564 0.2490 -4.2398
C 1.0987 -1.4799 2.3006
C -1.0453 0.2446 -0.5137
C 0.5117 0.9371 0.6938
H -2.3896 0.2803 -3.1743
S 2.0566 0.0367 2.6430
H 1.3020 -1.6580 0.1409
C -1.3424 0.5522 -3.2694
S -0.3949 -0.3445 -2.0752
H -2.1246 0.0999 -0.5748
H 1.3945 0.8078 0.0663
H -1.1923 1.6192 -3.1253
C -0.3099 -0.3472 0.7092
H 1.5358 2.2704 2.0946
H -1.0295 -0.2755 1.5298
O -0.7468 -1.7321 -2.1764
C 0.9367 1.3611 2.0723
H 1.8131 -2.2778 2.4985
H -0.0896 -2.5073 0.8228
N -0.5986 1.5797 -0.0681
H 0.0818 1.4755 2.7388
H -0.2940 2.2030 -0.8072
H 0.2977 -1.5609 3.0370

Structure: CS(=O)(=O)[C@@H]1N[C@H]2CSCC[C@@H]21

20
C7H6F3NO2S
H -0.5602 -3.6236 -0.5463
H -1.8282 -2.2108 -2.1525
F -0.2321 1.8898 -2.8953
C -1.1318 -1.7700 -1.4534
C 0.4628 -1.9283 0.3154
C -0.5897 2.2504 -1.6751
C -0.1664 0.1263 -0.6954
H -0.0306 0.2843 2.8501
S 1.7908 0.2447 1.3280
O 0.0102 1.4939 -0.7106
C 0.5915 -0.5541 0.2583
H 1.0625 -2.4727 1.0328
C 0.5900 1.0534 2.3960
O 2.3943 -0.8467 2.1246
F -0.1841 3.4926 -1.4679
H -0.0003 1.7536 1.8098
C -0.4261 -2.5529 -0.5577
N -1.0060 -0.4352 -1.5260
F -1.9094 2.2250 -1.5898
H 1.1626 1.5805 3.1550

Structure: C[S@@](=O)c1cccnc1OC(F)(F)F

23
C7H10O5S
H 2.0036 -1.1595 0.8660
O -1.7888 -1.6362 0.8176
H -1.5020 -0.7073 0.9097
S -0.1386 1.6989 1.8910
C 1.2454 -0.3833 0.8610
C 0.1003 -1.6517 -0.7497
H 1.8972 0.6004 2.6159
O -1.3692 0.9990 1.6238
H 0.9636 -2.3143 -0.6404
H -0.5731 -2.4136 -2.6712
O 0.0092 2.4275 3.1115
H 0.1379 0.5647 -2.3975
H -0.6726 3.5210 0.5731
C 1.1782 0.5486 1.8148
C -0.2447 -1.4976 -2.1990
H 0.1035 2.2227 -0.3822
H 1.0973 3.2865 0.6753
C -1.0616 -2.3492 -0.0280
C 0.1377 2.7959 0.5400
O -1.2821 -3.5053 -0.2655
H -0.4541 -0.3148 -3.9134
O 0.3950 -0.3803 -0.1830
C -0.1820 -0.3520 -2.8698

Structure: C=C[C@@H](O/C=C\S(C)(=O)=O)C(=O)O